## Interaction energies, computed (gas phase, molecules kept rigid in the shapes that they have in contact, zero with the same shapes far apart, ±0.1 kcal/mol)

### C[C@@H]1O[C@@H]1N and CC(=O)O (acetic acid), O···H

{"distance_angstrom": 1.30, "energy_kcal_per_mol": -2.3}
{"distance_angstrom": 1.50, "energy_kcal_per_mol": -10.7}
{"distance_angstrom": 1.70, "energy_kcal_per_mol": -12.4}
{"distance_angstrom": 1.90, "energy_kcal_per_mol": -11.6}
{"distance_angstrom": 2.10, "energy_kcal_per_mol": -9.9}
{"distance_angstrom": 2.40, "energy_kcal_per_mol": -7.3}
{"distance_angstrom": 2.70, "energy_kcal_per_mol": -5.2}
{"distance_angstrom": 3.20, "energy_kcal_per_mol": -3.0}
{"distance_angstrom": 3.70, "energy_kcal_per_mol": -1.8}
{"distance_angstrom": 4.70, "energy_kcal_per_mol": -0.8}
{"distance_angstrom": 5.70, "energy_kcal_per_mol": -0.4}
{"distance_angstrom": 7.70, "energy_kcal_per_mol": -0.1}

### CC(=O)O (acetic acid) and Oc1ccccc1 (phenol), O···H

{"distance_angstrom": 1.45, "energy_kcal_per_mol": -3.8}
{"distance_angstrom": 1.65, "energy_kcal_per_mol": -10.1}
{"distance_angstrom": 1.85, "energy_kcal_per_mol": -11.5}
{"distance_angstrom": 2.05, "energy_kcal_per_mol": -10.7}
{"distance_angstrom": 2.25, "energy_kcal_per_mol": -9.2}
{"distance_angstrom": 2.55, "energy_kcal_per_mol": -6.7}
{"distance_angstrom": 2.85, "energy_kcal_per_mol": -4.7}
{"distance_angstrom": 3.35, "energy_kcal_per_mol": -2.5}
{"distance_angstrom": 3.85, "energy_kcal_per_mol": -1.4}
{"distance_angstrom": 4.85, "energy_kcal_per_mol": -0.5}
{"distance_angstrom": 5.85, "energy_kcal_per_mol": -0.2}
{"distance_angstrom": 7.85, "energy_kcal_per_mol": -0.1}

### C#C[SiH3] and F (hydrogen fluoride), C···H

{"distance_angstrom": 1.78, "energy_kcal_per_mol": -1.6}
{"distance_angstrom": 1.98, "energy_kcal_per_mol": -4.1}
{"distance_angstrom": 2.18, "energy_kcal_per_mol": -4.7}
{"distance_angstrom": 2.38, "energy_kcal_per_mol": -4.4}
{"distance_angstrom": 2.58, "energy_kcal_per_mol": -3.8}
{"distance_angstrom": 2.88, "energy_kcal_per_mol": -2.8}
{"distance_angstrom": 3.18, "energy_kcal_per_mol": -2.0}
{"distance_angstrom": 3.68, "energy_kcal_per_mol": -1.1}
{"distance_angstrom": 4.18, "energy_kcal_per_mol": -0.6}
{"distance_angstrom": 5.18, "energy_kcal_per_mol": -0.2}
{"distance_angstrom": 6.18, "energy_kcal_per_mol": -0.1}
{"distance_angstrom": 8.18, "energy_kcal_per_mol": 0.0}

### OC(S)S and N (ammonia), H···N

{"distance_angstrom": 1.41, "energy_kcal_per_mol": -3.5}
{"distance_angstrom": 1.61, "energy_kcal_per_mol": -9.5}
{"distance_angstrom": 1.81, "energy_kcal_per_mol": -10.8}
{"distance_angstrom": 2.01, "energy_kcal_per_mol": -10.1}
{"distance_angstrom": 2.21, "energy_kcal_per_mol": -8.7}
{"distance_angstrom": 2.51, "energy_kcal_per_mol": -6.4}
{"distance_angstrom": 2.81, "energy_kcal_per_mol": -4.6}
{"distance_angstrom": 3.31, "energy_kcal_per_mol": -2.6}
{"distance_angstrom": 3.81, "energy_kcal_per_mol": -1.5}
{"distance_angstrom": 4.81, "energy_kcal_per_mol": -0.6}
{"distance_angstrom": 5.81, "energy_kcal_per_mol": -0.2}
{"distance_angstrom": 7.81, "energy_kcal_per_mol": -0.1}